Distorted molecules: calculated positions (Å) and forces (eV/Å, ±0.009); atoms in the order of the SMILES, hydrogens last

**N#CC/C=C(/O)Cc1cccs1**

Energy above the relaxed shape: 6.573 eV

N1: at (-2.711, -0.797, 1.740); force (2.306, -5.915, -7.869)
C2: at (-2.421, -1.536, 0.712); force (-4.013, 8.244, 11.123)
C3: at (-2.080, -2.104, -0.475); force (-0.177, -2.791, -0.890)
C4: at (-0.695, -2.029, -0.717); force (10.193, -4.601, 0.419)
C5: at (0.353, -1.107, -0.810); force (-7.285, 0.488, -2.244)
O6: at (1.601, -1.340, -1.199); force (0.790, 0.550, 0.670)
C7: at (-0.285, 0.287, -1.224); force (-0.162, -0.812, 12.083)
C8: at (0.672, 1.227, -0.204); force (-8.684, -2.590, 3.248)
C9: at (0.317, 1.496, 1.276); force (0.997, -1.779, -4.802)
C10: at (1.343, 2.218, 1.918); force (-1.445, -1.578, -4.014)
C11: at (2.285, 2.487, 0.905); force (4.061, 4.825, 3.658)
S12: at (1.955, 1.968, -0.626); force (4.443, 2.347, -1.711)
H13: at (-2.459, -3.123, -0.531); force (0.445, -0.458, 0.462)
H14: at (-2.479, -1.787, -1.342); force (-2.495, 2.272, -2.523)
H15: at (-0.075, -3.142, -0.635); force (-1.988, 2.624, -0.187)
H16: at (2.056, -0.483, -1.030); force (0.058, -0.881, -0.192)
H17: at (-1.452, 0.345, -0.933); force (2.994, 0.080, -0.682)
H18: at (-0.076, 0.441, -2.117); force (1.598, 1.718, -8.208)
H19: at (-0.578, 0.984, 1.575); force (-0.157, 0.205, 0.804)
H20: at (1.086, 2.437, 2.904); force (1.037, 0.984, 1.547)
H21: at (3.186, 3.363, 1.077); force (-2.512, -2.932, -0.692)

**O=S(=O)(OCc1ccc(Cl)cc1)c1ccccc1**

Energy above the relaxed shape: 1.793 eV

O1: at (-0.704, -1.675, 2.452); force (0.981, -1.578, 0.392)
S2: at (-0.944, -0.294, 2.431); force (-5.319, 4.028, 3.380)
O3: at (-1.367, 0.524, 3.652); force (1.787, -2.960, -3.843)
O4: at (-2.256, -0.097, 1.464); force (0.698, -0.333, -0.302)
C5: at (-2.447, -1.096, 0.292); force (-0.823, 2.190, 2.994)
C6: at (-1.369, -0.958, -0.633); force (2.138, -1.326, -3.043)
C7: at (-1.130, 0.197, -1.373); force (-4.001, 0.991, 3.021)
C8: at (-0.216, 0.339, -2.313); force (2.756, -1.087, -1.881)
C9: at (0.591, -0.748, -2.597); force (0.613, -2.347, 0.777)
Cl10: at (1.939, -0.653, -3.689); force (-0.327, 0.249, 0.001)
C11: at (0.419, -2.005, -1.924); force (0.843, 0.484, -1.073)
C12: at (-0.568, -2.094, -0.972); force (-1.035, 1.619, 0.708)
C13: at (0.262, 0.592, 1.617); force (-0.281, -1.367, 0.379)
C14: at (0.201, 1.926, 1.582); force (1.310, 3.766, -1.864)
C15: at (1.232, 2.606, 0.802); force (-4.074, 2.129, 1.790)
C16: at (2.203, 1.890, 0.241); force (3.382, 0.168, -1.153)
C17: at (2.325, 0.526, 0.388); force (-0.777, -1.928, -0.434)
C18: at (1.230, -0.136, 1.000); force (3.709, -1.138, -0.465)
H19: at (-2.432, -2.006, 0.802); force (-0.098, -1.685, 0.359)
H20: at (-3.473, -0.835, 0.023); force (0.396, 0.018, -0.447)
H21: at (-1.823, 1.018, -1.113); force (0.620, -0.170, -0.351)
H22: at (0.007, 1.203, -2.860); force (-0.162, 1.382, -0.454)
H23: at (1.066, -2.887, -2.158); force (-0.635, 1.096, 0.151)
H24: at (-0.752, -2.967, -0.403); force (0.079, -0.942, 0.243)
H25: at (-0.608, 2.522, 1.982); force (0.046, -0.319, 0.271)
H26: at (1.123, 3.741, 0.621); force (0.364, -2.046, 0.506)
H27: at (3.033, 2.432, -0.223); force (-0.390, -0.212, -0.155)
H28: at (3.180, -0.059, -0.071); force (-1.228, 0.870, 0.743)
H29: at (1.357, -1.209, 1.187); force (-0.569, 0.446, -0.250)